Calculated isomers (gas phase, 298.15 K):

**C8H8N2O2 (±0.2 kcal/mol)**

| isomer | ΔH relative to the lowest isomer listed (kcal/mol) |
| --- | --- |
| CC(=O)O/N=C/c1ccncc1 | 0.0 |
| CC(=O)O/N=C\c1ccncc1 | 2.3 |

**C11H8F4 (±0.7 kcal/mol)**

| isomer | ΔH relative to the lowest isomer listed (kcal/mol) |
| --- | --- |
| C=C(F)/C=C/c1ccc(C(F)(F)F)cc1 | 0.0 |
| FCCC#Cc1ccc(C(F)(F)F)cc1 | 17.6 |
| C#Cc1ccc(C(F)F)cc1CC(F)F | 21.8 |
| FC[C@@H]1C=C1c1ccc(C(F)(F)F)cc1 | 34.3 |
| FCC1=C[C@@H]1c1ccc(C(F)(F)F)cc1 | 37.8 |

**C10H12FN7O4 (±0.3 kcal/mol)**

| isomer | ΔH relative to the lowest isomer listed (kcal/mol) |
| --- | --- |
| C=C[C@@H](O)[C@](CC(=O)c1nonc1N)(OC)n1nnnc1F | 0.0 |
| C=C[C@@H](O)[C@@](CC(=O)c1nonc1N)(OC)n1nnnc1F | 0.1 |

**C12H13N9OS (±0.3 kcal/mol)**

| isomer | ΔH relative to the lowest isomer listed (kcal/mol) |
| --- | --- |
| CN/C(=C(/C=C/c1ncnn1CO)c1nn[nH]n1)c1nccs1 | 0.0 |
| CN/C(=C(\C=C/c1ncnn1CO)c1nn[nH]n1)c1nccs1 | 1.1 |
| CN/C(=C(/C=C\c1ncnn1CO)c1nn[nH]n1)c1nccs1 | 1.9 |
| CN/C(=C(\C=C\c1ncnn1CO)c1nn[nH]n1)c1nccs1 | 3.4 |

**C10H11F (±0.2 kcal/mol)**

| isomer | ΔH relative to the lowest isomer listed (kcal/mol) |
| --- | --- |
| C#CC[C@H]1C=C[C@H](CF)C=C1 | 0.0 |
| C#CC[C@H]1C=C[C@@H](CF)C=C1 | 0.0 |

**C17H24N2O4S (±0.3 kcal/mol)**

| isomer | ΔH relative to the lowest isomer listed (kcal/mol) |
| --- | --- |
| O=C(N[C@@H]1C[C@H](S(=O)(=O)Nc2ccccc2)CO1)C1CCCCC1 | 0.0 |
| O=C(N[C@@H]1C[C@@H](S(=O)(=O)Nc2ccccc2)CO1)C1CCCCC1 | 4.4 |

**C14H8N2 (±0.7 kcal/mol)**

| isomer | ΔH relative to the lowest isomer listed (kcal/mol) |
| --- | --- |
| N#Cc1ccc(-c2ccc(C#N)cc2)cc1 | 0.0 |
| C#Cc1ncccc1-c1ccc(C#N)cc1 | 40.4 |

**C2H4BN5O4 (±0.2 kcal/mol)**

| isomer | ΔH relative to the lowest isomer listed (kcal/mol) |
| --- | --- |
| O/N=C\OB(O)Nc1nnno1 | 0.0 |
| O/N=C/OB(O)Nc1nnno1 | 0.7 |